Computed conformers (gas phase, atoms numbered as in the SMILES, hydrogens last, ±0.4 kJ/mol)

NCCC(=O)O/N=C\c1ccc(N)cc1

conformer: shape, energy above the lowest (kJ/mol)
1: H16-N1-C2-C3 -57°; N1-C2-C3-C4 -65°; C2-C3-C4-O5 -4°; C3-C4-O6-N7 2°; C4-O6-N7-C8 -179°, 0.0
2: H16-N1-C2-C3 72°; N1-C2-C3-C4 -66°; C2-C3-C4-O5 -2°; C3-C4-O6-N7 179°; C4-O6-N7-C8 178°, 2.2
3: H16-N1-C2-C3 -176°; N1-C2-C3-C4 178°; C2-C3-C4-O5 -2°; C3-C4-O6-N7 1°; C4-O6-N7-C8 -180°, 4.6
4: H16-N1-C2-C3 -58°; N1-C2-C3-C4 176°; C2-C3-C4-O5 -98°; C3-C4-O6-N7 2°; C4-O6-N7-C8 -180°, 6.8

CS/C=C(/O)C[C@H]1CO1

1: C1-S2-C3-C4 118°; C3-C4-O5-H14 -158°; C3-C4-C6-C7 122°; C4-C6-C7-C8 -22°; hydrogen bond O5-H···O9 1.91 Å, 0.0
2: C1-S2-C3-C4 -117°; C3-C4-O5-H14 165°; C3-C4-C6-C7 -120°; C4-C6-C7-C8 -134°; hydrogen bond O5-H···O9 2.00 Å, 2.5
3: C1-S2-C3-C4 120°; C3-C4-O5-H14 170°; C3-C4-C6-C7 -126°; C4-C6-C7-C8 -135°; hydrogen bond O5-H···O9 1.97 Å, 2.8
4: C1-S2-C3-C4 -93°; C3-C4-O5-H14 -2°; C3-C4-C6-C7 110°; C4-C6-C7-C8 -147°, 6.7
5: C1-S2-C3-C4 -117°; C3-C4-O5-H14 2°; C3-C4-C6-C7 -102°; C4-C6-C7-C8 95°, 9.6

CS/C=C(\O)C[C@H]1CO1

1: C1-S2-C3-C4 -55°; C3-C4-O5-H14 -160°; C3-C4-C6-C7 125°; C4-C6-C7-C8 -22°; hydrogen bond O5-H···O9 1.88 Å, 0.0
2: C1-S2-C3-C4 55°; C3-C4-O5-H14 -162°; C3-C4-C6-C7 125°; C4-C6-C7-C8 -21°; hydrogen bond O5-H···O9 1.90 Å, 1.5
3: C1-S2-C3-C4 54°; C3-C4-O5-H14 168°; C3-C4-C6-C7 -124°; C4-C6-C7-C8 -135°; hydrogen bond O5-H···O9 1.98 Å, 3.5
4: C1-S2-C3-C4 -55°; C3-C4-O5-H14 169°; C3-C4-C6-C7 -123°; C4-C6-C7-C8 -134°; hydrogen bond O5-H···O9 1.99 Å, 3.6
5: C1-S2-C3-C4 178°; C3-C4-O5-H14 168°; C3-C4-C6-C7 -124°; C4-C6-C7-C8 -135°; hydrogen bond O5-H···O9 2.01 Å, 4.4